Computed conformers (gas phase, atoms numbered as in the SMILES, hydrogens last, ±0.4 kJ/mol):

CS[C@@H]1CC[C@@H](CCO)C1

conformer: shape, relative energy (kJ/mol)
1: C1-S2-C3-C4 -63°; C5-C6-C7-C8 -179°; C6-C7-C8-O9 62°; C7-C8-O9-H24 180°, 0.00
2: C1-S2-C3-C4 -175°; C5-C6-C7-C8 -177°; C6-C7-C8-O9 63°; C7-C8-O9-H24 -178°, 0.36
3: C1-S2-C3-C4 67°; C5-C6-C7-C8 178°; C6-C7-C8-O9 59°; C7-C8-O9-H24 178°, 0.36
4: C1-S2-C3-C4 -63°; C5-C6-C7-C8 -61°; C6-C7-C8-O9 -60°; C7-C8-O9-H24 -178°, 0.56
5: C1-S2-C3-C4 67°; C5-C6-C7-C8 180°; C6-C7-C8-O9 58°; C7-C8-O9-H24 66°, 1.43

CS[C@@H]1CC[C@@H](N)C1

1: C1-S2-C3-C4 -71°; C5-C6-N7-H18 -66°, 0.00
2: C1-S2-C3-C4 -176°; C5-C6-N7-H18 177°, 1.33
3: C1-S2-C3-C4 57°; C5-C6-N7-H18 -66°, 3.09
4: C1-S2-C3-C4 -171°; C5-C6-N7-H18 178°, 3.22
5: C1-S2-C3-C4 -170°; C5-C6-N7-H18 64°, 4.06

CS[C@@H]1CC[C@H](N)C1

1: C1-S2-C3-C4 -175°; C5-C6-N7-H18 50°, 0.00
2: C1-S2-C3-C4 -65°; C5-C6-N7-H18 -180°, 1.54
3: C1-S2-C3-C4 -178°; C5-C6-N7-H18 -63°, 1.66
4: C1-S2-C3-C4 -178°; C5-C6-N7-H18 -56°, 1.71
5: C1-S2-C3-C4 61°; C5-C6-N7-H18 64°, 3.04